Computed vibrations (gas phase, harmonic)

**CP(C)c1cn[nH]c1CS[C@@H]1CC[C@@H]2Nc3ncncc3[C@H]2C1, C16H22N5PS**

Frequencies (harmonic, cm-1): 19, 24, 32, 57, 74, 84, 106, 115, 140, 140, 164, 176, 195, 201, 206, 226, 253, 271, 283, 292, 326, 346, 364, 393, 413, 444, 447, 456, 484, 537, 559, 562, 593, 612, 656, 664, 690, 691, 725, 732, 735, 755, 768, 802, 827, 829, 845, 880, 891, 897, 904, 917, 919, 919, 949, 955, 963, 969, 997, 1004, 1069, 1093, 1108, 1112, 1122, 1126, 1128, 1138, 1150, 1176, 1199, 1210, 1233, 1248, 1263, 1268, 1276, 1289, 1296, 1311, 1314, 1318, 1332, 1339, 1343, 1344, 1361, 1367, 1375, 1386, 1409, 1430, 1440, 1451, 1461, 1467, 1473, 1476, 1477, 1493, 1497, 1499, 1503, 1514, 1588, 1628, 1657, 2960, 2994, 3027, 3030, 3035, 3045, 3047, 3052, 3061, 3090, 3097, 3106, 3116, 3116, 3118, 3121, 3130, 3169, 3188, 3241, 3596, 3660
Zero-point energy: 233.4 kcal/mol
Entropy at 298.15 K (vibrations below 60 cm^-1 counted as 60): 640.8 J/(mol K)
Rotational constants (GHz): 0.297, 0.182, 0.134

**CP(C)c1cn[nH]c1CS[C@@H]1CC[C@H]2Nc3ncncc3[C@@H]2C1, C16H22N5PS**

Frequencies (harmonic, cm-1): 26, 32, 37, 55, 71, 83, 104, 116, 142, 152, 173, 191, 202, 209, 228, 242, 262, 284, 290, 291, 330, 355, 366, 399, 427, 443, 446, 455, 474, 529, 558, 565, 597, 609, 656, 676, 689, 691, 725, 734, 738, 756, 782, 795, 820, 828, 857, 879, 889, 893, 895, 912, 918, 921, 951, 955, 968, 972, 1001, 1006, 1072, 1082, 1091, 1109, 1113, 1126, 1135, 1148, 1158, 1175, 1199, 1212, 1216, 1249, 1253, 1268, 1279, 1287, 1295, 1316, 1317, 1321, 1332, 1338, 1344, 1346, 1360, 1369, 1378, 1395, 1411, 1432, 1441, 1451, 1462, 1468, 1475, 1478, 1478, 1492, 1494, 1501, 1504, 1507, 1589, 1628, 1658, 2947, 2966, 3019, 3028, 3030, 3031, 3038, 3041, 3062, 3087, 3090, 3094, 3116, 3118, 3119, 3124, 3132, 3165, 3189, 3243, 3597, 3662
Zero-point energy: 233.4 kcal/mol
Entropy at 298.15 K (vibrations below 60 cm^-1 counted as 60): 636.8 J/(mol K)
Rotational constants (GHz): 0.316, 0.165, 0.124